Proton affinities, computed (gas phase, 298.15 K, machine-learned potential, ±0.5 kcal/mol):

**NCOC(=O)C(O)C(F)(F)F**

ion formed	atom	proton affinity (kcal/mol)
[NH3+]COC(=O)C(O)C(F)(F)F	N	202.9

**NCOC(=O)C(O)CN**

ion formed	atom	proton affinity (kcal/mol)
NCOC(=O)C(O)C[NH3+]	N	225.1
NCC(O)C(=O)OC[NH3+]	N	218.8

**NCOC(=O)C(O)CO**

ion formed	atom	proton affinity (kcal/mol)
[NH3+]COC(=O)C(O)CO	N	213.1